# Geometry and vibrations, computed (isolated molecules, Å, at the energy minimum)

## CC(=O)/C=C(\O)C(C)C, C7H12O2

Harmonic vibrations (cm^-1): 41, 59, 118, 133, 174, 219, 252, 282, 289, 322, 382, 436, 572, 601, 672, 736, 792, 844, 927, 938, 955, 960, 982, 1007, 1050, 1100, 1135, 1177, 1208, 1270, 1345, 1361, 1394, 1401, 1410, 1421, 1470, 1482, 1486, 1495, 1500, 1509, 1522, 1657, 1693, 3042, 3043, 3048, 3061, 3118, 3120, 3122, 3128, 3132, 3164, 3171, 3218
Zero-point energy: 4.906 eV
Entropy at 298.15 K (vibrations below 60 cm^-1 counted as 60): 418.8 J/(mol K)
Rotational constants (GHz): 3.504, 0.843, 0.799

21
C7H12O2
C 0.0171 -1.8489 3.0762
C 0.2448 -0.6465 2.2034
O 0.7179 0.3915 2.6879
C -0.0986 -0.7446 0.8043
C 0.0949 0.3092 -0.0372
O 0.5956 1.4629 0.3822
C -0.2284 0.2782 -1.4996
C 1.0378 0.5001 -2.3258
C -1.2875 1.3284 -1.8311
H -1.0368 -2.1260 3.0586
H 0.3242 -1.6283 4.0932
H 0.5835 -2.6973 2.6929
H -0.5075 -1.6638 0.4151
H 0.7645 1.3463 1.3550
H -0.6278 -0.7137 -1.7164
H 0.8013 0.4539 -3.3880
H 1.4624 1.4787 -2.1092
H 1.7904 -0.2564 -2.1074
H -0.9139 2.3254 -1.6044
H -2.1995 1.1653 -1.2584
H -1.5342 1.2855 -2.8912

## COc1cccc(/C=C\CC#N)c1, C11H11NO

Harmonic vibrations (cm^-1): 34, 55, 96, 110, 119, 206, 220, 251, 289, 313, 369, 417, 454, 461, 471, 532, 560, 615, 669, 711, 728, 764, 812, 893, 904, 917, 947, 964, 989, 993, 1012, 1046, 1078, 1101, 1175, 1178, 1194, 1217, 1228, 1275, 1303, 1316, 1331, 1360, 1432, 1462, 1472, 1490, 1508, 1514, 1531, 1634, 1648, 1695, 2292, 3029, 3062, 3100, 3112, 3158, 3164, 3183, 3186, 3198, 3213, 3222
Zero-point energy: 5.268 eV
Entropy at 298.15 K (vibrations below 60 cm^-1 counted as 60): 455.5 J/(mol K)
Rotational constants (GHz): 1.041, 0.675, 0.430

24
C11H11NO
C 0.9461 0.9200 2.7179
O -0.2612 0.1767 2.7541
C -0.8351 -0.1208 1.5625
C -2.0310 -0.8393 1.6208
C -2.6936 -1.1629 0.4490
C -2.1765 -0.7867 -0.7880
C -0.9708 -0.0928 -0.8531
C -0.4206 0.2924 -2.1640
C 0.8583 0.2078 -2.5474
C 1.9711 -0.3902 -1.7246
C 2.7565 0.6218 -1.0130
N 3.3423 1.4254 -0.4224
C -0.3063 0.2532 0.3311
H 0.7949 1.8960 2.2554
H 1.2447 1.0502 3.7522
H 1.7268 0.3842 2.1764
H -2.4243 -1.1167 2.5878
H -3.6240 -1.7105 0.4981
H -2.7002 -1.0403 -1.6993
H -1.1362 0.6617 -2.8894
H 1.1296 0.5518 -3.5365
H 1.5685 -1.0765 -0.9801
H 2.6481 -0.9519 -2.3676
H 0.5928 0.8472 0.2800

## Cc1cc(S(C)(=O)=O)n[nH]1, C5H8N2O2S

Harmonic vibrations (cm^-1): 27, 59, 110, 139, 212, 234, 272, 318, 337, 362, 436, 511, 557, 562, 664, 690, 705, 785, 833, 970, 979, 992, 1004, 1037, 1070, 1133, 1177, 1210, 1304, 1352, 1381, 1406, 1428, 1447, 1456, 1460, 1465, 1496, 1519, 1614, 3049, 3063, 3114, 3150, 3170, 3182, 3284, 3664
Zero-point energy: 3.744 eV
Entropy at 298.15 K (vibrations below 60 cm^-1 counted as 60): 418.0 J/(mol K)
Rotational constants (GHz): 2.847, 0.720, 0.658

18
C5H8N2O2S
C 1.0487 -3.0196 0.2491
C 0.7198 -1.5763 0.0921
C -0.3333 -0.9350 -0.5224
C -0.0625 0.4327 -0.3353
S -1.0167 1.7800 -0.9337
C -1.2067 2.7923 0.4961
O -2.2917 1.2338 -1.2939
O -0.2510 2.5125 -1.8941
N 1.0572 0.6460 0.3444
N 1.5092 -0.5914 0.5914
H 1.9924 -3.2639 -0.2367
H 1.1230 -3.2974 1.2997
H 0.2685 -3.6227 -0.2060
H -1.1732 -1.3708 -1.0311
H -1.7480 2.2348 1.2545
H -1.7773 3.6593 0.1712
H -0.2200 3.0844 0.8433
H 2.3615 -0.6985 1.1113